Bond strengths (computed, gas phase, 298.15 K, from a machine-learned potential, ±0.5 kcal/mol)

CC(C)(C)C1CCC(CO)CC1:

bond,radicals formed,bond dissociation enthalpy (kcal/mol)
O-H,CC(C)(C)C1CCC(C[O])CC1 + [H],104.3
C-H,[CH2]C(C)(C)C1CCC(CO)CC1 + [H],101.5
C-H,CC(C)(C)C1C[CH]C(CO)CC1 + [H],99.0
C-H,CC(C)(C)C1[CH]CC(CO)CC1 + [H],98.3
C-H,CC(C)(C)C1CC[C](CO)CC1 + [H],97.5
C-H,CC(C)(C)[C]1CCC(CO)CC1 + [H],97.4
C-H,CC(C)(C)C1CCC([CH]O)CC1 + [H],95.2
C-O,[CH2]C1CCC(C(C)(C)C)CC1 + [OH],94.1
C-C,CC(C)(C)C1CC[CH]CC1 + [CH2]O,85.9
C-C,[CH3] + C[C](C)C1CCC(CO)CC1,85.5
C-C,C[C](C)C + OCC1CC[CH]CC1,83.1

OCCc1nsc2ccccc12:

bond,radicals formed,bond dissociation enthalpy (kcal/mol)
C-H,OCCc1nsc2[c]cccc12 + [H],113.6
C-H,OCCc1nsc2cc[c]cc12 + [H],113.4
C-H,OCCc1nsc2ccc[c]c12 + [H],113.2
C-H,OCCc1nsc2c[c]ccc12 + [H],113.0
O-H,[O]CCc1nsc2ccccc12 + [H],107.6
C-C,[CH2]CO + [c]1nsc2ccccc12,105.4
C-O,[OH] + [CH2]Cc1nsc2ccccc12,96.9
C-H,O[CH]Cc1nsc2ccccc12 + [H],95.1
C-H,OC[CH]c1nsc2ccccc12 + [H],89.5
C-C,[CH2]O + [CH2]c1nsc2ccccc12,77.6

Cc1cscc1Br:

bond,radicals formed,bond dissociation enthalpy (kcal/mol)
C-H,Cc1cs[c]c1Br + [H],119.2
C-H,Cc1[c]scc1Br + [H],117.7
C-C,[CH3] + Brc1[c]csc1,108.7
C-H,[CH2]c1cscc1Br + [H],90.7
C-Br,Cc1[c]csc1 + [Br],84.4

C=CCC(C#N)P(C)C:

bond,radicals formed,bond dissociation enthalpy (kcal/mol)
C-C,C=CC[CH]P(C)C + [C]#N,117.7
C-H,[CH]=CCC(C#N)P(C)C + [H],111.3
C-H,C=[C]CC(C#N)P(C)C + [H],108.6
C-C,[CH]=C + [CH2]C(C#N)P(C)C,100.2
C-H,[CH2]P(C)C(C#N)CC=C + [H],98.8
C-H,C=CC[C](C#N)P(C)C + [H],88.9
C-H,C=C[CH]C(C#N)P(C)C + [H],86.3
C-P,C=CCC(C#N)[P]C + [CH3],76.0
C-P,C=CC[CH]C#N + C[P]C,66.8
C-C,[CH2]C=C + CP(C)[CH]C#N,63.8

C=C(NC)c1ccns1:

bond,radicals formed,bond dissociation enthalpy (kcal/mol)
C-C,C=[C]NC + [c]1ccns1,118.9
C-H,C=C(NC)c1[c]cns1 + [H],116.5
C-H,[CH]=C(NC)c1ccns1 + [H],113.8
C-H,C=C(NC)c1c[c]ns1 + [H],110.7
C-H,[CH2]NC(=C)c1ccns1 + [H],92.6
C-N,C=[C]c1ccns1 + C[NH],92.3
N-H,C=C([N]C)c1ccns1 + [H],88.7
C-N,C=C([NH])c1ccns1 + [CH3],72.3

CC(=O)N(C)CC(N)=O:

bond,radicals formed,bond dissociation enthalpy (kcal/mol)
N-H,CC(=O)N(C)CC([NH])=O + [H],115.1
C-N,CC(=O)N(C)C[C]=O + [NH2],101.2
C-H,[CH2]C(=O)N(C)CC(N)=O + [H],98.8
C-H,[CH2]N(CC(N)=O)C(C)=O + [H],93.0
C-N,CC(=O)[N]CC(N)=O + [CH3],90.5
C-N,C[C]=O + C[N]CC(N)=O,90.2
C-H,CC(=O)N(C)[CH]C(N)=O + [H],90.1
C-N,C[N]C(C)=O + [CH2]C(N)=O,88.5
C-C,[CH3] + CN([C]=O)CC(N)=O,88.4
C-C,[CH2]N(C)C(C)=O + N[C]=O,81.2

CS(=O)(=O)c1cc(Br)cc(CO)c1:

bond,radicals formed,bond dissociation enthalpy (kcal/mol)
C-H,CS(=O)(=O)c1[c]c(Br)cc(CO)c1 + [H],115.9
C-H,CS(=O)(=O)c1[c]c(CO)cc(Br)c1 + [H],114.9
C-H,CS(=O)(=O)c1cc(Br)[c]c(CO)c1 + [H],114.2
O-H,CS(=O)(=O)c1cc(Br)cc(C[O])c1 + [H],105.3
C-H,[CH2]S(=O)(=O)c1cc(Br)cc(CO)c1 + [H],104.4
C-C,CS(=O)(=O)c1c[c]cc(Br)c1 + [CH2]O,99.8
C-H,CS(=O)(=O)c1cc(Br)cc([CH]O)c1 + [H],82.3
C-S,C[S](=O)=O + OCc1c[c]cc(Br)c1,82.0
C-O,[CH2]c1cc(Br)cc(S(C)(=O)=O)c1 + [OH],81.5
C-Br,CS(=O)(=O)c1c[c]cc(CO)c1 + [Br],81.5
C-S,[CH3] + O=[S](=O)c1cc(Br)cc(CO)c1,72.2

N#Cc1nc(CN)cc(C(F)(F)F)n1:

bond,radicals formed,bond dissociation enthalpy (kcal/mol)
C-C,[C]#N + NCc1cc(C(F)(F)F)n[c]n1,124.5
C-H,N#Cc1nc(CN)[c]c(C(F)(F)F)n1 + [H],116.9
C-F,N#Cc1nc(CN)cc([C](F)F)n1 + [F],116.9
C-C,N#Cc1n[c]cc(CN)n1 + F[C](F)F,102.3
N-H,N#Cc1nc(C[NH])cc(C(F)(F)F)n1 + [H],100.2
C-C,N#Cc1n[c]cc(C(F)(F)F)n1 + [CH2]N,95.9
C-N,[CH2]c1cc(C(F)(F)F)nc(C#N)n1 + [NH2],76.6
C-H,N#Cc1nc([CH]N)cc(C(F)(F)F)n1 + [H],72.8